Conformers (computed, gas phase, atoms numbered as in the SMILES, hydrogens last, ±0.4 kJ/mol):

N#CC[C@H](Br)CS

| conformer | shape | energy above the lowest (kJ/mol) |
| --- | --- | --- |
| 1 | C2-C3-C4-Br5 -176°; C3-C4-C6-S7 55°; C4-C6-S7-H13 66° | 0.0 |
| 2 | C2-C3-C4-Br5 72°; C3-C4-C6-S7 -61°; C4-C6-S7-H13 84° | 0.5 |
| 3 | C2-C3-C4-Br5 68°; C3-C4-C6-S7 -62°; C4-C6-S7-H13 -72° | 1.5 |
| 4 | C2-C3-C4-Br5 -176°; C3-C4-C6-S7 -171°; C4-C6-S7-H13 -65° | 3.0 |
| 5 | C2-C3-C4-Br5 179°; C3-C4-C6-S7 54°; C4-C6-S7-H13 -89° | 3.7 |

13
N#CC[C@H](Br)CS conformer 1, 0.0 kJ/mol
N 0.6249 -2.9349 0.3589
C 0.3056 -2.0173 -0.2676
C -0.1198 -0.8240 -1.0003
C -0.7635 0.1725 -0.0411
Br -1.4317 1.6748 -1.0900
C 0.1559 0.6631 1.0654
S 1.7202 1.3875 0.5207
H 0.7490 -0.3705 -1.4748
H -0.8281 -1.1127 -1.7738
H -1.6556 -0.2598 0.4065
H 0.4396 -0.1964 1.6757
H -0.3768 1.3644 1.7021
H 1.1802 2.4532 -0.0817

13
N#CC[C@H](Br)CS conformer 2, 0.5 kJ/mol
N -1.7886 0.0569 -2.0770
C -0.7097 0.0074 -1.6651
C 0.6338 -0.0165 -1.0879
C 0.6496 -0.6081 0.3172
Br 0.3556 -2.5375 0.2135
C -0.3864 -0.0273 1.2607
S -0.1752 1.7579 1.5147
H 1.2977 -0.5808 -1.7393
H 0.9996 1.0098 -1.0354
H 1.6488 -0.4970 0.7287
H -0.2807 -0.4858 2.2407
H -1.3927 -0.2285 0.9002
H -0.8518 2.1497 0.4290

13
N#CC[C@H](Br)CS conformer 3, 1.5 kJ/mol
N 2.0954 -1.5974 1.3639
C 1.6408 -1.0799 0.4359
C 1.0170 -0.4314 -0.7167
C 0.0929 0.7098 -0.3059
Br 1.1525 2.1700 0.4447
C -0.9674 0.3235 0.7076
S -2.1080 -0.9363 0.0707
H 1.7933 -0.0624 -1.3835
H 0.4285 -1.1792 -1.2499
H -0.3634 1.1307 -1.1980
H -1.5264 1.1993 1.0228
H -0.5011 -0.1147 1.5894
H -2.7540 -0.1320 -0.7811

13
N#CC[C@H](Br)CS conformer 4, 3.0 kJ/mol
N -2.8321 -0.4691 -1.1766
C -1.8888 0.1831 -1.0319
C -0.6772 0.9751 -0.8111
C 0.0963 0.4475 0.3976
Br 1.6101 1.6442 0.6783
C 0.5817 -0.9757 0.2030
S 1.2796 -1.7372 1.6827
H -0.0543 0.9296 -1.7043
H -0.9582 2.0143 -0.6527
H -0.4994 0.5278 1.3027
H 1.2900 -1.0247 -0.6229
H -0.2783 -1.5987 -0.0516
H 2.3307 -0.9163 1.7870

C(=N/c1ccncc1CCCc1ccnnn1)/[C@H]1CCCSC1

| conformer | shape | energy above the lowest (kJ/mol) |
| --- | --- | --- |
| 1 | C1-N2-C3-C4 104°; C7-C8-C9-C10 90°; C8-C9-C10-C11 63°; C9-C10-C11-C12 64°; C10-C11-C12-C13 -165°; C1 on C18 axial | 0.0 |
| 2 | C1-N2-C3-C4 -105°; C7-C8-C9-C10 -91°; C8-C9-C10-C11 -81°; C9-C10-C11-C12 -78°; C10-C11-C12-C13 -105°; C1 on C18 equatorial | 5.9 |
| 3 | C1-N2-C3-C4 86°; C7-C8-C9-C10 105°; C8-C9-C10-C11 174°; C9-C10-C11-C12 -180°; C10-C11-C12-C13 80°; C1 on C18 equatorial | 12.3 |
| 4 | C1-N2-C3-C4 -88°; C7-C8-C9-C10 -103°; C8-C9-C10-C11 -175°; C9-C10-C11-C12 -62°; C10-C11-C12-C13 115°; C1 on C18 equatorial | 12.3 |
| 5 | C1-N2-C3-C4 -85°; C7-C8-C9-C10 -36°; C8-C9-C10-C11 -62°; C9-C10-C11-C12 180°; C10-C11-C12-C13 -105°; C1 on C18 equatorial | 15.6 |

C(=N\c1ccncc1CCCc1ccnnn1)/[C@H]1CCCSC1

| conformer | shape | energy above the lowest (kJ/mol) |
| --- | --- | --- |
| 1 | C1-N2-C3-C4 -45°; C7-C8-C9-C10 107°; C8-C9-C10-C11 -51°; C9-C10-C11-C12 82°; C10-C11-C12-C13 -124°; C1 on C18 equatorial | 0.0 |
| 2 | C1-N2-C3-C4 -59°; C7-C8-C9-C10 -110°; C8-C9-C10-C11 55°; C9-C10-C11-C12 59°; C10-C11-C12-C13 -128°; C1 on C18 equatorial | 13.5 |
| 3 | C1-N2-C3-C4 47°; C7-C8-C9-C10 -107°; C8-C9-C10-C11 52°; C9-C10-C11-C12 -80°; C10-C11-C12-C13 125° | 15.0 |
| 4 | C1-N2-C3-C4 -47°; C7-C8-C9-C10 108°; C8-C9-C10-C11 -53°; C9-C10-C11-C12 80°; C10-C11-C12-C13 -125° | 18.5 |
| 5 | C1-N2-C3-C4 -51°; C7-C8-C9-C10 -105°; C8-C9-C10-C11 -173°; C9-C10-C11-C12 178°; C10-C11-C12-C13 -83°; C1 on C18 equatorial | 18.6 |

O[C@H](c1ccccc1)C1CCCCCCC1

| conformer | shape | energy above the lowest (kJ/mol) |
| --- | --- | --- |
| 1 | H17-O1-C2-C3 -51°; O1-C2-C3-C4 130°; O1-C2-C9-C10 -58° | 0.0 |
| 2 | H17-O1-C2-C3 -49°; O1-C2-C3-C4 -50°; O1-C2-C9-C10 -55° | 1.7 |
| 3 | H17-O1-C2-C3 75°; O1-C2-C3-C4 -6°; O1-C2-C9-C10 63° | 4.0 |
| 4 | H17-O1-C2-C3 179°; O1-C2-C3-C4 -51°; O1-C2-C9-C10 -56° | 6.5 |
| 5 | H17-O1-C2-C3 -50°; O1-C2-C3-C4 -52°; O1-C2-C9-C10 -59° | 8.6 |

OCC[C@H]1CCC[C@H]2NCNC[C@@H]12

| conformer | shape | energy above the lowest (kJ/mol) |
| --- | --- | --- |
| 1 | H14-O1-C2-C3 64°; O1-C2-C3-C4 -61°; C2-C3-C4-C5 178°; C3 on C4 equatorial; N9 on C8 equatorial; C12 on C13 axial; C7 on C8 axial; C4 on C13 equatorial | 0.0 |
| 2 | H14-O1-C2-C3 174°; O1-C2-C3-C4 76°; C2-C3-C4-C5 170°; C3 on C4 equatorial; N9 on C8 equatorial; C12 on C13 axial; C7 on C8 axial; C4 on C13 equatorial | 0.5 |
| 3 | H14-O1-C2-C3 -68°; O1-C2-C3-C4 62°; C2-C3-C4-C5 66°; C3 on C4 equatorial; N9 on C8 equatorial; C12 on C13 axial; C7 on C8 axial; C4 on C13 equatorial | 0.9 |
| 4 | H14-O1-C2-C3 29°; O1-C2-C3-C4 67°; C2-C3-C4-C5 135°; C3 on C4 axial; N9 on C8 axial; C12 on C13 equatorial; C7 on C8 equatorial; C4 on C13 axial; hydrogen bond O1-H···N11 1.93 Å | 6.4 |
| 5 | H14-O1-C2-C3 -177°; O1-C2-C3-C4 -175°; C2-C3-C4-C5 -38°; C3 on C4 equatorial; N9 on C8 equatorial; C12 on C13 axial; C7 on C8 axial; C4 on C13 equatorial | 10.1 |

OCC[C@H]1CCC[C@@H]2NCNC[C@@H]12

| conformer | shape | energy above the lowest (kJ/mol) |
| --- | --- | --- |
| 1 | H14-O1-C2-C3 59°; O1-C2-C3-C4 176°; C2-C3-C4-C5 138°; C3 on C4 axial; N9 on C8 equatorial; C12 on C13 equatorial; C7 on C8 equatorial; C4 on C13 equatorial | 0.0 |
| 2 | H14-O1-C2-C3 58°; O1-C2-C3-C4 177°; C2-C3-C4-C5 -67°; C3 on C4 axial; N9 on C8 equatorial; C12 on C13 equatorial; C7 on C8 equatorial; C4 on C13 equatorial | 11.4 |
| 3 | H14-O1-C2-C3 60°; O1-C2-C3-C4 74°; C2-C3-C4-C5 -65°; C3 on C4 axial; N9 on C8 equatorial; C12 on C13 equatorial; C7 on C8 equatorial; C4 on C13 equatorial | 15.5 |
| 4 | H14-O1-C2-C3 63°; O1-C2-C3-C4 56°; C2-C3-C4-C5 54° | 18.1 |
| 5 | H14-O1-C2-C3 178°; O1-C2-C3-C4 58°; C2-C3-C4-C5 54° | 18.7 |